# Geometry (computed, gas phase, Å, at the energy minimum)

17
C5H6N2O3S
C 0.37 0.38 0.24
C -1.64 -0.96 0.34
H 2.74 -0.01 -0.60
O -2.77 -1.35 0.35
H -1.50 0.92 -0.69
H 0.82 0.89 1.09
N -0.51 -1.78 0.43
S -1.73 1.42 1.67
H 2.78 1.03 -1.99
O 0.37 1.67 -1.80
H -0.57 -2.78 0.52
C 1.01 0.98 -1.02
C 0.68 -1.10 0.39
C -1.15 0.47 0.24
H -3.02 1.09 1.52
N 2.33 0.73 -1.14
O 1.78 -1.61 0.44
SMILES: NC(=O)[C@@H]1C(=O)NC(=O)[C@H]1S